Effects of one substituent, calculated (gas phase, 298.15 K, from a machine-learned potential, ±3 kJ/mol)

Bond dissociation enthalpy

{"substituent": "isopropyl", "molecule": "CC(C)c1cccc(NCc2ccccc2)c1", "product": "CC(C)c1cccc(N[CH]c2ccccc2)c1 + [H]", "bond_dissociation_enthalpy_kj_per_mol": 337}
{"substituent": "chloro", "molecule": "Clc1cccc(NCc2ccccc2)c1", "product": "Clc1cccc(N[CH]c2ccccc2)c1 + [H]", "bond_dissociation_enthalpy_kj_per_mol": 337}
{"substituent": "methoxy", "molecule": "COc1cccc(NCc2ccccc2)c1", "product": "COc1cccc(N[CH]c2ccccc2)c1 + [H]", "bond_dissociation_enthalpy_kj_per_mol": 337}
{"substituent": "acetyl", "molecule": "CC(=O)c1cccc(NCc2ccccc2)c1", "product": "CC(=O)c1cccc(N[CH]c2ccccc2)c1 + [H]", "bond_dissociation_enthalpy_kj_per_mol": 349}
{"substituent": "acetoxy", "molecule": "CC(=O)Oc1cccc(NCc2ccccc2)c1", "product": "CC(=O)Oc1cccc(N[CH]c2ccccc2)c1 + [H]", "bond_dissociation_enthalpy_kj_per_mol": 350}

{"substituent": "phenoxy", "molecule": "C=Cc1ccnc(Oc2ccccc2)n1", "product": "C=Cc1c[c]nc(Oc2ccccc2)n1 + [H]", "bond_dissociation_enthalpy_kj_per_mol": 448}
{"substituent": "acetoxy", "molecule": "C=Cc1ccnc(OC(C)=O)n1", "product": "C=Cc1c[c]nc(OC(C)=O)n1 + [H]", "bond_dissociation_enthalpy_kj_per_mol": 451}
{"substituent": "hydroxymethyl", "molecule": "C=Cc1ccnc(CO)n1", "product": "C=Cc1c[c]nc(CO)n1 + [H]", "bond_dissociation_enthalpy_kj_per_mol": 448}
{"substituent": "acetyl", "molecule": "C=Cc1ccnc(C(C)=O)n1", "product": "C=Cc1c[c]nc(C(C)=O)n1 + [H]", "bond_dissociation_enthalpy_kj_per_mol": 448}
{"substituent": "4-methoxyphenyl", "molecule": "C=Cc1ccnc(-c2ccc(OC)cc2)n1", "product": "C=Cc1c[c]nc(-c2ccc(OC)cc2)n1 + [H]", "bond_dissociation_enthalpy_kj_per_mol": 444}

Deprotonation enthalpy

{"substituent": "methoxycarbonyl", "molecule": "COC(=O)CC(C)CC(N)=O", "product": "COC(=O)[CH-]C(C)CC(N)=O", "deprotonation_enthalpy_kj_per_mol": 1494}
{"substituent": "formyl", "molecule": "CC(CC=O)CC(N)=O", "product": "CC([CH-]C=O)CC(N)=O", "deprotonation_enthalpy_kj_per_mol": 1455}
{"substituent": "nitro", "molecule": "CC(CC(N)=O)C[N+](=O)[O-]", "product": "CC([CH-][N+](=O)[O-])CC(N)=O", "deprotonation_enthalpy_kj_per_mol": 1431}
{"substituent": "acetyl", "molecule": "CC(=O)CC(C)CC(N)=O", "product": "CC(=O)[CH-]C(C)CC(N)=O", "deprotonation_enthalpy_kj_per_mol": 1469}
{"substituent": "methylsulfonyl", "molecule": "CC(CC(N)=O)CS(C)(=O)=O", "product": "CC([CH-]S(C)(=O)=O)CC(N)=O", "deprotonation_enthalpy_kj_per_mol": 1501}